# Acidities, calculated (isolated molecules, 298.15 K, ±2 kJ/mol)

## COc1cccc2cc(Br)[nH]c12

ion formed: atom | deprotonation enthalpy (kJ/mol)
COc1cccc2cc(Br)[n-]c12: N | 1430.0

## CC(=O)OC1CC(Cl)CCC1=O

CC(=O)OC1CC(Cl)C[CH-]C1=O: C | 1484.3
CC(=O)O[C-]1CC(Cl)CCC1=O: C | 1488.7
[CH2-]C(=O)OC1CC(Cl)CCC1=O: C | 1520.0

## NC(=O)C(=O)C1CC1

[NH-]C(=O)C(=O)C1CC1: N | 1488.5
NC(=O)C(=O)[C-]1CC1: C | 1538.6

## N#Cc1c[nH]c(C(F)(F)F)n1

N#Cc1c[n-]c(C(F)(F)F)n1: N | 1325.8

## CC(Br)CC(=O)O

CC(Br)CC(=O)[O-]: O | 1406.9

## C=C(C=CB(O)O)P(C)C

C=C(C=CB([O-])O)P(C)C: O | 1482.6

## O=Cc1nc(C(=O)O)cs1

O=Cc1nc(C(=O)[O-])cs1: O | 1393.9

## N=C(CC(N)=O)OCCCl

N=C([CH-]C(N)=O)OCCCl: C | 1458.1
N=C(CC([NH-])=O)OCCCl: N | 1459.4

## CC(C)CSCC(N)=O

CC(C)CSCC([NH-])=O: N | 1491.3
CC(C)CS[CH-]C(N)=O: C | 1511.2